Molecules relaxed and distorted: calculated positions (nm); atoms in the order of the SMILES, hydrogens last

**FCBCOC(F)(F)F**

Relaxed:
atom x y z
F1 -0.1314 -0.2440 -0.0241
C2 -0.0602 -0.2004 -0.1360
B3 0.0101 -0.0632 -0.1150
C4 -0.0034 0.0089 0.0219
O5 0.0683 0.1338 0.0226
C6 0.0606 0.2023 0.1371
F7 0.1300 0.3138 0.1235
F8 0.1100 0.1344 0.2412
F9 -0.0652 0.2348 0.1693
H10 0.0132 -0.2775 -0.1614
H11 -0.1296 -0.1956 -0.2204
H12 0.0730 -0.0171 -0.2047
H13 0.0339 -0.0562 0.1015
H14 -0.1092 0.0261 0.0442

11.3 kJ/mol higher:
atom x y z
F1 -0.1341 -0.2455 -0.0270
C2 -0.0564 -0.1998 -0.1381
B3 0.0073 -0.0618 -0.1171
C4 -0.0046 0.0096 0.0211
O5 0.0676 0.1311 0.0213
C6 0.0612 0.2004 0.1381
F7 0.1301 0.3115 0.1213
F8 0.1103 0.1356 0.2404
F9 -0.0660 0.2376 0.1684
H10 0.0167 -0.2768 -0.1596
H11 -0.1281 -0.1934 -0.2227
H12 0.0734 -0.0169 -0.2068
H13 0.0372 -0.0593 0.0999
H14 -0.1106 0.0280 0.0448

**C=CO[C@@H](/C=C\[S@@](C)=O)CF**

Relaxed:
atom x y z
C1 0.0935 -0.2824 -0.0802
C2 0.1128 -0.2080 -0.1891
O3 0.0706 -0.0811 -0.2123
C4 -0.0025 -0.0188 -0.1074
C5 0.0923 0.0191 0.0035
C6 0.0662 0.0410 0.1324
S7 -0.0900 0.0186 0.2127
C8 -0.1073 0.1895 0.2661
O9 -0.1944 -0.0050 0.1101
C10 -0.0695 0.1028 -0.1670
F11 0.0241 0.2009 -0.1960
H12 0.0400 -0.2483 0.0070
H13 0.1334 -0.3825 -0.0794
H14 0.1675 -0.2450 -0.2746
H15 -0.0818 -0.0848 -0.0720
H16 0.1945 0.0328 -0.0297
H17 0.1456 0.0682 0.2010
H18 -0.0253 0.2149 0.3332
H19 -0.2021 0.1960 0.3188
H20 -0.1073 0.2536 0.1782
H21 -0.1193 0.0755 -0.2599
H22 -0.1408 0.1429 -0.0954

115.8 kJ/mol higher:
atom x y z
C1 0.0908 -0.2808 -0.0848
C2 0.1089 -0.2034 -0.1877
O3 0.0650 -0.0836 -0.2061
C4 -0.0068 -0.0228 -0.1037
C5 0.0919 0.0136 0.0013
C6 0.0667 0.0394 0.1301
S7 -0.0868 0.0198 0.2053
C8 -0.1045 0.1920 0.2684
O9 -0.1957 -0.0008 0.1060
C10 -0.0616 0.1028 -0.1631
F11 0.0180 0.2040 -0.1956
H12 0.0406 -0.2498 0.0060
H13 0.1294 -0.3745 -0.0728
H14 0.1720 -0.2468 -0.2700
H15 -0.0807 -0.0828 -0.0789
H16 0.2016 0.0312 -0.0268
H17 0.1432 0.0610 0.2042
H18 -0.0224 0.2062 0.3316
H19 -0.2015 0.1960 0.3213
H20 -0.1100 0.2548 0.1840
H21 -0.1168 0.0698 -0.2581
H22 -0.1463 0.1378 -0.0941